Geometry of COC(=O)C[C@@H](F)c1ccc(OC)cc1, C11H13FO3, computed (gas phase, Å, at the energy minimum)

28
COC(=O)C[C@@H](F)c1ccc(OC)cc1
C 1.571 2.270 3.071
H -2.114 1.016 -1.653
C -2.089 -1.039 -0.998
O -3.424 -1.293 -1.028
H 0.325 1.270 -1.532
C 2.170 -0.546 -0.745
C -1.511 0.180 -1.336
O 1.968 1.008 2.520
C -4.268 -0.231 -1.425
H 2.500 0.281 -1.372
C 2.623 -0.319 0.687
H 2.252 -1.109 1.337
H 0.625 2.584 2.639
H -1.751 -3.045 -0.345
H -5.279 -0.620 -1.378
H -4.175 0.622 -0.750
C 0.091 -1.948 -0.527
H -4.048 0.089 -2.445
H 2.325 3.025 2.866
H 1.472 2.103 4.136
C -0.124 0.321 -1.273
H 0.712 -2.780 -0.224
C -1.280 -2.106 -0.596
O 2.033 2.006 0.512
C 0.685 -0.729 -0.867
C 2.173 1.024 1.197
F 2.821 -1.696 -1.192
H 3.714 -0.336 0.721

Rotational constants (GHz): 0.863, 0.343, 0.279